**Geometry, calculated (gas phase, Å, at the energy minimum)**

CC(C)(C)[C@@H](O)/C=C/C=O, C8H14O2

Rotational constants (GHz): 2.593, 0.650, 0.605

24
CC(C)(C)[C@@H](O)/C=C/C=O C8H14O2
C -0.341 -1.969 -0.257
C 0.514 -0.902 0.424
C 1.632 -0.455 -0.515
C 1.116 -1.485 1.701
C -0.375 0.297 0.815
O 0.450 1.249 1.463
C -1.113 0.890 -0.347
C -0.873 2.091 -0.883
C -1.681 2.569 -2.010
O -1.532 3.644 -2.547
H 0.255 -2.867 -0.417
H -0.707 -1.639 -1.229
H -1.198 -2.245 0.361
H 2.248 0.310 -0.047
H 1.232 -0.053 -1.446
H 2.266 -1.307 -0.760
H 0.332 -1.815 2.385
H 1.731 -0.749 2.214
H 1.736 -2.348 1.457
H -1.125 -0.086 1.521
H -0.103 1.976 1.758
H -1.914 0.287 -0.765
H -0.086 2.739 -0.520
H -2.464 1.868 -2.356

CC(C)(C)[C@@H](O)/C=C/Cc1ccccc1, C14H20O

Rotational constants (GHz): 1.058, 0.302, 0.292

35
CC(C)(C)[C@@H](O)/C=C/Cc1ccccc1 C14H20O
C -0.150 -2.825 -0.719
C -1.323 -1.897 -1.026
C -2.066 -1.558 0.265
C -2.276 -2.595 -1.994
C -0.783 -0.627 -1.705
O -1.909 0.174 -2.071
C 0.153 0.173 -0.854
C 1.425 0.403 -1.180
C 2.409 1.200 -0.364
C 1.829 1.784 0.892
C 1.824 1.053 2.080
C 1.242 1.571 3.231
C 0.653 2.831 3.209
C 0.653 3.568 2.030
C 1.237 3.046 0.882
H 0.410 -3.062 -1.625
H -0.519 -3.761 -0.297
H 0.538 -2.375 -0.003
H -2.873 -0.853 0.073
H -1.398 -1.128 1.012
H -2.495 -2.466 0.689
H -1.769 -2.840 -2.929
H -2.639 -3.525 -1.553
H -3.131 -1.963 -2.225
H -0.251 -0.945 -2.611
H -1.573 1.020 -2.371
H -0.261 0.595 0.055
H 1.813 -0.021 -2.102
H 2.815 2.000 -0.989
H 3.256 0.555 -0.115
H 2.278 0.071 2.100
H 1.249 0.993 4.145
H 0.198 3.234 4.102
H 0.200 4.550 2.005
H 1.233 3.622 -0.035

CC(C)(C)[C@@H](O)/C=C/Oc1ccccc1, C13H18O2

Rotational constants (GHz): 1.555, 0.229, 0.214

33
CC(C)(C)[C@@H](O)/C=C/Oc1ccccc1 C13H18O2
C -0.818 1.101 2.243
C -1.795 -0.069 2.166
C -1.921 -0.710 3.547
C -3.164 0.428 1.709
C -1.233 -1.121 1.196
O -2.130 -2.233 1.206
C -1.034 -0.632 -0.203
C 0.150 -0.721 -0.803
O 0.317 -0.386 -2.117
C 1.557 0.070 -2.493
C 2.415 0.725 -1.618
C 3.647 1.176 -2.088
C 4.011 0.986 -3.414
C 3.132 0.343 -4.282
C 1.906 -0.119 -3.826
H -1.178 1.837 2.963
H 0.170 0.768 2.569
H -0.708 1.595 1.278
H -0.956 -1.088 3.887
H -2.269 0.027 4.271
H -2.624 -1.540 3.530
H -3.856 -0.403 1.584
H -3.575 1.108 2.455
H -3.101 0.973 0.767
H -0.258 -1.435 1.593
H -1.854 -2.831 0.509
H -1.885 -0.244 -0.749
H 1.034 -1.105 -0.305
H 2.122 0.902 -0.594
H 4.315 1.686 -1.409
H 4.966 1.342 -3.772
H 3.404 0.196 -5.318
H 1.213 -0.625 -4.482

CC(C)(C)[C@@H](O)/C=C\Oc1ccccc1, C13H18O2

Rotational constants (GHz): 1.523, 0.254, 0.238

33
CC(C)(C)[C@@H](O)/C=C\Oc1ccccc1 C13H18O2
C -3.129 0.087 2.049
C -1.783 -0.617 1.900
C -0.670 0.264 2.462
C -1.811 -1.940 2.664
C -1.477 -0.914 0.422
O -2.475 -1.821 -0.052
C -1.454 0.302 -0.452
C -0.353 0.863 -0.948
O 0.893 0.419 -0.594
C 1.911 0.615 -1.495
C 3.194 0.704 -0.963
C 4.275 0.869 -1.816
C 4.082 0.951 -3.193
C 2.798 0.854 -3.711
C 1.703 0.680 -2.867
H -3.115 1.073 1.584
H -3.360 0.223 3.106
H -3.927 -0.499 1.596
H 0.303 -0.217 2.352
H -0.842 0.444 3.523
H -0.630 1.227 1.955
H -2.607 -2.585 2.301
H -1.970 -1.752 3.726
H -0.863 -2.471 2.552
H -0.493 -1.393 0.385
H -2.291 -1.996 -0.976
H -2.404 0.753 -0.710
H -0.368 1.729 -1.597
H 3.321 0.644 0.108
H 5.272 0.941 -1.403
H 4.926 1.083 -3.854
H 2.639 0.904 -4.778
H 0.708 0.575 -3.275

CC(C)(C)[C@@H](O)/C=C\S(C)(=O)=O, C8H16O3S

Rotational constants (GHz): 1.710, 0.480, 0.465

28
CC(C)(C)[C@@H](O)/C=C\S(C)(=O)=O C8H16O3S
C -2.214 -0.485 1.473
C -1.350 0.549 0.753
C -0.271 1.063 1.702
C -2.235 1.708 0.300
C -0.714 -0.081 -0.515
O 0.040 0.841 -1.263
C 0.003 -1.369 -0.214
C 1.295 -1.707 -0.270
S 2.693 -0.698 -0.636
C 2.714 -0.575 -2.395
O 3.838 -1.453 -0.223
O 2.501 0.627 -0.100
H -2.797 0.005 2.254
H -2.916 -0.964 0.787
H -1.613 -1.259 1.950
H 0.327 1.852 1.246
H -0.740 1.478 2.595
H 0.405 0.267 2.013
H -3.052 1.351 -0.329
H -2.669 2.205 1.168
H -1.661 2.438 -0.267
H -1.548 -0.360 -1.168
H 0.820 1.090 -0.747
H -0.661 -2.172 0.085
H 1.610 -2.714 -0.033
H 2.801 -1.575 -2.808
H 1.802 -0.080 -2.718
H 3.594 0.017 -2.640

CC(C)(C)[C@@H](O)/C=C/c1cccs1, C11H16OS

Rotational constants (GHz): 1.711, 0.296, 0.292

29
CC(C)(C)[C@@H](O)/C=C/c1cccs1 C11H16OS
C -0.939 -2.149 0.250
C 0.521 -1.987 0.664
C 0.819 -2.923 1.834
C 1.434 -2.335 -0.510
C 0.745 -0.539 1.131
O 2.095 -0.440 1.588
C 0.488 0.494 0.080
C -0.471 1.422 0.185
C -0.776 2.456 -0.786
C -1.770 3.399 -0.688
C -1.819 4.279 -1.801
C -0.860 3.992 -2.729
S 0.101 2.654 -2.258
H -1.135 -3.186 -0.022
H -1.611 -1.885 1.070
H -1.186 -1.519 -0.605
H 0.617 -3.955 1.544
H 0.187 -2.685 2.692
H 1.858 -2.845 2.144
H 2.478 -2.169 -0.252
H 1.306 -3.385 -0.774
H 1.194 -1.742 -1.393
H 0.058 -0.359 1.969
H 2.260 0.481 1.801
H 1.144 0.478 -0.785
H -1.107 1.423 1.065
H -2.438 3.451 0.159
H -2.528 5.085 -1.908
H -0.667 4.491 -3.663